Computed proton affinities (gas phase, 298.15 K, ±0.018 eV)

COC(=O)C#[N+][O-]

ion formed: atom | proton affinity (eV)
COC(=[OH+])C#[N+][O-]: O | 7.915
C[OH+]C(=O)C#[N+][O-]: O | 7.082

COCC#[N+][O-]

C[OH+]CC#[N+][O-]: O | 7.756

COc1ccc(C#[N+][O-])cc1

C[OH+]c1ccc(C#[N+][O-])cc1: O | 7.758

CP(C)C#[N+][O-]

C[PH+](C)C#[N+][O-]: P | 9.008

N#CC#[N+][O-]

[NH+]#CC#[N+][O-]: N | 7.503

N#CCC#[N+][O-]

[NH+]#CCC#[N+][O-]: N | 7.653

NC#[N+][O-]

[NH3+]C#[N+][O-]: N | 7.776

O=C(O)CC#[N+][O-]

[O-][N+]#CCC(O)=[OH+]: O | 7.893